# Computed bond lengths and angles (isolated molecules, atoms numbered as in the SMILES, hydrogens last)

## C=CC(=O)OCCC#N

{"bond": "C1=C2", "length_angstrom": 1.332}
{"bond": "C2-C3", "length_angstrom": 1.478}
{"bond": "C3=O4", "length_angstrom": 1.206}
{"bond": "C3-O5", "length_angstrom": 1.350}
{"bond": "O5-C6", "length_angstrom": 1.428}
{"bond": "C6-C7", "length_angstrom": 1.522}
{"bond": "C7-C8", "length_angstrom": 1.463}
{"bond": "C8#N9", "length_angstrom": 1.156}

{"angle": "C1-C2-C3", "value_degrees": 120.1}
{"angle": "C2-C3-O4", "value_degrees": 126.0}
{"angle": "C2-C3-O5", "value_degrees": 110.6}
{"angle": "O4-C3-O5", "value_degrees": 123.4}
{"angle": "C3-O5-C6", "value_degrees": 115.2}
{"angle": "O5-C6-C7", "value_degrees": 111.4}
{"angle": "C6-C7-C8", "value_degrees": 112.0}
{"angle": "C7-C8-N9", "value_degrees": 179.3}

## N#CC/C=C/CN

{"bond": "N1#C2", "length_angstrom": 1.156}
{"bond": "C2-C3", "length_angstrom": 1.462}
{"bond": "C3-C4", "length_angstrom": 1.505}
{"bond": "C4=C5", "length_angstrom": 1.330}
{"bond": "C5-C6", "length_angstrom": 1.498}
{"bond": "C6-N7", "length_angstrom": 1.458}

{"angle": "N1-C2-C3", "value_degrees": 178.8}
{"angle": "C2-C3-C4", "value_degrees": 113.4}
{"angle": "C3-C4-C5", "value_degrees": 124.9}
{"angle": "C4-C5-C6", "value_degrees": 124.4}
{"angle": "C5-C6-N7", "value_degrees": 112.4}

## N#CC/C=C\CN

{"bond": "N1#C2", "length_angstrom": 1.156}
{"bond": "C2-C3", "length_angstrom": 1.466}
{"bond": "C3-C4", "length_angstrom": 1.506}
{"bond": "C4=C5", "length_angstrom": 1.334}
{"bond": "C5-C6", "length_angstrom": 1.496}
{"bond": "C6-N7", "length_angstrom": 1.463}

{"angle": "N1-C2-C3", "value_degrees": 179.2}
{"angle": "C2-C3-C4", "value_degrees": 111.3}
{"angle": "C3-C4-C5", "value_degrees": 126.3}
{"angle": "C4-C5-C6", "value_degrees": 127.7}
{"angle": "C5-C6-N7", "value_degrees": 109.0}

## CN([C@@H](N)Br)[C@@]1(F)C[C@@](C)(F)CC[C@@]1(CO)/N=N/c1ccncc1

{"bond": "C1-N2", "length_angstrom": 1.463}
{"bond": "N2-C3", "length_angstrom": 1.428}
{"bond": "C3-N4", "length_angstrom": 1.411}
{"bond": "C3-Br5", "length_angstrom": 2.059}
{"bond": "N2-C6", "length_angstrom": 1.479}
{"bond": "C6-F7", "length_angstrom": 1.389}
{"bond": "C6-C8", "length_angstrom": 1.522}
{"bond": "C8-C9", "length_angstrom": 1.525}
{"bond": "C9-C10", "length_angstrom": 1.513}
{"bond": "C9-F11", "length_angstrom": 1.407}
{"bond": "C9-C12", "length_angstrom": 1.518}
{"bond": "C12-C13", "length_angstrom": 1.525}
{"bond": "C13-C14", "length_angstrom": 1.531}
{"bond": "C14-C15", "length_angstrom": 1.537}
{"bond": "C15-O16", "length_angstrom": 1.406}
{"bond": "C14-N17", "length_angstrom": 1.481}
{"bond": "N17=N18", "length_angstrom": 1.242}
{"bond": "N18-C19", "length_angstrom": 1.427}
{"bond": "C19:C20", "length_angstrom": 1.387}
{"bond": "C20:C21", "length_angstrom": 1.390}
{"bond": "C21:N22", "length_angstrom": 1.335}
{"bond": "N22:C23", "length_angstrom": 1.337}
{"bond": "C23:C24", "length_angstrom": 1.389}
{"bond": "C14-C6", "length_angstrom": 1.548}
{"bond": "C24:C19", "length_angstrom": 1.390}

{"angle": "C1-N2-C3", "value_degrees": 113.0}
{"angle": "C1-N2-C6", "value_degrees": 115.1}
{"angle": "C3-N2-C6", "value_degrees": 115.4}
{"angle": "N2-C3-N4", "value_degrees": 115.7}
{"angle": "N2-C3-Br5", "value_degrees": 106.9}
{"angle": "N4-C3-Br5", "value_degrees": 110.9}
{"angle": "N2-C6-F7", "value_degrees": 104.6}
{"angle": "N2-C6-C8", "value_degrees": 113.9}
{"angle": "N2-C6-C14", "value_degrees": 112.7}
{"angle": "F7-C6-C8", "value_degrees": 107.5}
{"angle": "F7-C6-C14", "value_degrees": 104.8}
{"angle": "C8-C6-C14", "value_degrees": 112.3}
{"angle": "C6-C8-C9", "value_degrees": 114.2}
{"angle": "C8-C9-C10", "value_degrees": 114.5}

## CN([C@@H](N)Br)[C@@]1(F)C[C@@](C)(F)CC[C@]1(CO)/N=N/c1ccncc1

{"bond": "C1-N2", "length_angstrom": 1.459}
{"bond": "N2-C3", "length_angstrom": 1.383}
{"bond": "C3-N4", "length_angstrom": 1.398}
{"bond": "C3-Br5", "length_angstrom": 2.202}
{"bond": "N2-C6", "length_angstrom": 1.471}
{"bond": "C6-F7", "length_angstrom": 1.390}
{"bond": "C6-C8", "length_angstrom": 1.535}
{"bond": "C8-C9", "length_angstrom": 1.526}
{"bond": "C9-C10", "length_angstrom": 1.514}
{"bond": "C9-F11", "length_angstrom": 1.411}
{"bond": "C9-C12", "length_angstrom": 1.517}
{"bond": "C12-C13", "length_angstrom": 1.524}
{"bond": "C13-C14", "length_angstrom": 1.534}
{"bond": "C14-C15", "length_angstrom": 1.532}
{"bond": "C15-O16", "length_angstrom": 1.414}
{"bond": "C14-N17", "length_angstrom": 1.485}
{"bond": "N17=N18", "length_angstrom": 1.242}
{"bond": "N18-C19", "length_angstrom": 1.431}
{"bond": "C19:C20", "length_angstrom": 1.391}
{"bond": "C20:C21", "length_angstrom": 1.387}
{"bond": "C21:N22", "length_angstrom": 1.338}
{"bond": "N22:C23", "length_angstrom": 1.334}
{"bond": "C23:C24", "length_angstrom": 1.390}
{"bond": "C14-C6", "length_angstrom": 1.559}
{"bond": "C24:C19", "length_angstrom": 1.386}

{"angle": "C1-N2-C3", "value_degrees": 114.8}
{"angle": "C1-N2-C6", "value_degrees": 118.4}
{"angle": "C3-N2-C6", "value_degrees": 118.1}
{"angle": "N2-C3-N4", "value_degrees": 114.7}
{"angle": "N2-C3-Br5", "value_degrees": 110.3}
{"angle": "N4-C3-Br5", "value_degrees": 106.9}
{"angle": "N2-C6-F7", "value_degrees": 104.5}
{"angle": "N2-C6-C8", "value_degrees": 116.0}
{"angle": "N2-C6-C14", "value_degrees": 112.2}
{"angle": "F7-C6-C8", "value_degrees": 105.8}
{"angle": "F7-C6-C14", "value_degrees": 104.6}
{"angle": "C8-C6-C14", "value_degrees": 112.5}
{"angle": "C6-C8-C9", "value_degrees": 118.6}
{"angle": "C8-C9-C10", "value_degrees": 110.1}

## CN([C@@H](N)Br)[C@@]1(F)C[C@](C)(F)CC[C@]1(CO)/N=N/c1ccncc1

{"bond": "C1-N2", "length_angstrom": 1.468}
{"bond": "N2-C3", "length_angstrom": 1.410}
{"bond": "C3-N4", "length_angstrom": 1.435}
{"bond": "C3-Br5", "length_angstrom": 2.026}
{"bond": "N2-C6", "length_angstrom": 1.445}
{"bond": "C6-F7", "length_angstrom": 1.396}
{"bond": "C6-C8", "length_angstrom": 1.534}
{"bond": "C8-C9", "length_angstrom": 1.522}
{"bond": "C9-C10", "length_angstrom": 1.513}
{"bond": "C9-F11", "length_angstrom": 1.403}
{"bond": "C9-C12", "length_angstrom": 1.512}
{"bond": "C12-C13", "length_angstrom": 1.515}
{"bond": "C13-C14", "length_angstrom": 1.536}
{"bond": "C14-C15", "length_angstrom": 1.539}
{"bond": "C15-O16", "length_angstrom": 1.408}
{"bond": "C14-N17", "length_angstrom": 1.479}
{"bond": "N17=N18", "length_angstrom": 1.246}
{"bond": "N18-C19", "length_angstrom": 1.431}
{"bond": "C19:C20", "length_angstrom": 1.387}
{"bond": "C20:C21", "length_angstrom": 1.391}
{"bond": "C21:N22", "length_angstrom": 1.333}
{"bond": "N22:C23", "length_angstrom": 1.339}
{"bond": "C23:C24", "length_angstrom": 1.387}
{"bond": "C14-C6", "length_angstrom": 1.555}
{"bond": "C24:C19", "length_angstrom": 1.392}

{"angle": "C1-N2-C3", "value_degrees": 113.2}
{"angle": "C1-N2-C6", "value_degrees": 115.8}
{"angle": "C3-N2-C6", "value_degrees": 118.9}
{"angle": "N2-C3-N4", "value_degrees": 110.3}
{"angle": "N2-C3-Br5", "value_degrees": 114.8}
{"angle": "N4-C3-Br5", "value_degrees": 104.9}
{"angle": "N2-C6-F7", "value_degrees": 110.1}
{"angle": "N2-C6-C8", "value_degrees": 108.3}
{"angle": "N2-C6-C14", "value_degrees": 113.7}
{"angle": "F7-C6-C8", "value_degrees": 106.6}
{"angle": "F7-C6-C14", "value_degrees": 106.7}
{"angle": "C8-C6-C14", "value_degrees": 111.2}
{"angle": "C6-C8-C9", "value_degrees": 116.8}
{"angle": "C8-C9-C10", "value_degrees": 110.6}